Effects of one substituent, calculated (isolated molecules, 298.15 K, from a machine-learned potential, ±0.6 kcal/mol)

Addition of methanol to the carbonyl group with CO:

substituent: molecule, product, reaction enthalpy (kcal/mol)
- phenoxy: N#CCC(C=O)Oc1ccccc1, COC(O)C(CC#N)Oc1ccccc1, -15.6
- vinyl: C=CC(C=O)CC#N, C=CC(CC#N)C(O)OC, -14.0
- 4-pyridyl: N#CCC(C=O)c1ccncc1, COC(O)C(CC#N)c1ccncc1, -13.9
- H: N#CCCC=O, COC(O)CCC#N, -12.6
- acetamido: CC(=O)NC(C=O)CC#N, COC(O)C(CC#N)NC(C)=O, -12.1
- trimethylsilyl: C[Si](C)(C)C(C=O)CC#N, COC(O)C(CC#N)[Si](C)(C)C, -10.0

Bond dissociation enthalpy:

substituent: molecule, product, bond dissociation enthalpy (kcal/mol)
- phenoxy: O=C(OCCO)OCOc1ccccc1, [O]C(=O)OCOc1ccccc1 + [CH2]CO, 90.2
- tert-butyl: CC(C)(C)COC(=O)OCCO, CC(C)(C)COC([O])=O + [CH2]CO, 90.6
- 2-furyl: O=C(OCCO)OCc1ccco1, [O]C(=O)OCc1ccco1 + [CH2]CO, 90.8
- H: COC(=O)OCCO, COC([O])=O + [CH2]CO, 90.8
- fluoro: O=C(OCF)OCCO, [O]C(=O)OCF + [CH2]CO, 92.3
- methylsulfinyl: CS(=O)COC(=O)OCCO, CS(=O)COC([O])=O + [CH2]CO, 95.7